A relaxed molecule: calculated positions (Å); atoms in the order of the SMILES, hydrogens last

# NC[C@@H]1NC(=O)[C@@H]1OC(F)(F)F

Bonds of each atom but hydrogen, with their lengths:
N1: C2 1.462, H13 1.012, H14 1.010
C2: N1 1.462, C3 1.511, H15 1.093, H16 1.090
C3: C2 1.511, N4 1.464, C7 1.553, H17 1.092
N4: C3 1.464, C5 1.366, H18 1.008
C5: N4 1.366, O6 1.198, C7 1.548
O6: C5 1.198
C7: C3 1.553, C5 1.548, O8 1.415, H19 1.087
O8: C7 1.415, C9 1.342
C9: O8 1.342, F10 1.317, F11 1.341, F12 1.335
F10: C9 1.317
F11: C9 1.341
F12: C9 1.335

Double bond: C5=O6

atom  x (Å)   y (Å)   z (Å)
N1    -1.119  1.636   1.865
C2    -0.127  0.850   1.134
C3    -0.708  0.496   -0.215
N4    -1.902  -0.348  -0.135
C5    -1.307  -1.487  -0.599
O6    -1.642  -2.634  -0.682
C7    -0.038  -0.683  -0.971
O8    1.144   -1.221  -0.409
C9    2.283   -0.815  -0.992
F10   3.296   -1.315  -0.315
F11   2.396   0.521   -1.006
F12   2.378   -1.217  -2.261
H13   -1.156  2.581   1.506
H14   -0.869  1.706   2.841
H15   0.832   1.356   0.993
H16   0.062   -0.069  1.689
H17   -0.862  1.391   -0.822
H18   -2.733  -0.215  0.419
H19   0.070   -0.531  -2.042